Computed conformers (gas phase, atoms numbered as in the SMILES, hydrogens last, ±0.1 kcal/mol):

CO[C@H]1[C@H]2CC[C@H](C(F)(F)F)C[C@H]2[C@H]1OC(F)(F)F

conformer: shape, ΔE (kcal/mol)
1: C1-O2-C3-C4 -178°; C6-C7-C8-F9 180°; C13-C14-O15-C16 -116°; C14-O15-C16-F17 176°, 0.00
2: C1-O2-C3-C4 76°; C6-C7-C8-F9 60°; C13-C14-O15-C16 -152°; C14-O15-C16-F17 -175°, 0.64
3: C1-O2-C3-C4 76°; C6-C7-C8-F9 -60°; C13-C14-O15-C16 -119°; C14-O15-C16-F17 58°, 0.97
4: C1-O2-C3-C4 173°; C6-C7-C8-F9 -67°; C13-C14-O15-C16 -89°; C14-O15-C16-F17 -64°, 1.35

CO[C@H]1[C@H]2CC[C@H](C(F)(F)F)C[C@@H]2[C@@H]1OC(F)(F)F

1: C1-O2-C3-C4 -179°; C6-C7-C8-F9 -64°; C13-C14-O15-C16 170°; C14-O15-C16-F17 176°; C3 on C4 equatorial; C8 on C7 equatorial; C14 on C13 equatorial, 0.00
2: C1-O2-C3-C4 -178°; C6-C7-C8-F9 177°; C13-C14-O15-C16 100°; C14-O15-C16-F17 -175°; C3 on C4 equatorial; C8 on C7 equatorial; C14 on C13 equatorial, 0.11
3: C1-O2-C3-C4 85°; C6-C7-C8-F9 -62°; C13-C14-O15-C16 101°; C14-O15-C16-F17 -174°; C3 on C4 equatorial; C8 on C7 equatorial; C14 on C13 equatorial, 0.32
4: C1-O2-C3-C4 86°; C6-C7-C8-F9 56°; C13-C14-O15-C16 170°; C14-O15-C16-F17 57°; C3 on C4 equatorial; C8 on C7 equatorial; C14 on C13 equatorial, 0.43